Bonds broken and formed, calculated (isolated molecules, 298.15 K, bond dissociation enthalpies in kJ/mol, ±2 kJ/mol):

C1CC1C1CO1 (cyclopropyloxirane) + CCl (chloromethane) → CC1OC1C1CC1 + Cl (hydrogen chloride)
Broken: C-H in C1CC1C1CO1 (cyclopropyloxirane) 436, C-Cl in CCl (chloromethane) 350
Formed: C-C in CC1OC1C1CC1 407, H-Cl in Cl (hydrogen chloride) 431
ΔH = 786 - 838 = -52 kJ/mol

C=CC1CC1C#N + F (hydrogen fluoride) → C=CC1CC1F + C#N (hydrogen cyanide)
Broken: C-C in C=CC1CC1C#N 538, F-H in F (hydrogen fluoride) 570
Formed: C-F in C=CC1CC1F 496, C-H in C#N (hydrogen cyanide) 528
ΔH = 1108 - 1024 = 84 kJ/mol

C=CC1CC1C(=O)O + ClCl (chlorine) → Cl (hydrogen chloride) + C=CC1CC1(Cl)C(=O)O
Broken: H-C in C=CC1CC1C(=O)O 451, Cl-Cl in ClCl (chlorine) 242
Formed: H-Cl in Cl (hydrogen chloride) 431, C-Cl in C=CC1CC1(Cl)C(=O)O 364
ΔH = 693 - 795 = -102 kJ/mol

C=CC1CC1C(=O)OC + C (methane) → C=C(C)C1CC1C(=O)OC + [H][H] (hydrogen)
Broken: C-H in C=CC1CC1C(=O)OC 447, C-H in C (methane) 438
Formed: C-C in C=C(C)C1CC1C(=O)OC 413, H-H in [H][H] (hydrogen) 435
ΔH = 885 - 848 = 37 kJ/mol